Computed conformers (isolated molecules, atoms numbered as in the SMILES, hydrogens last, ±0.1 kcal/mol):

CCO[C@@H]1CCCOC1:

conformer  shape                                                     energy above the lowest (kcal/mol)
1          C1-C2-O3-C4 175°; C2-O3-C4-C5 -162°; O3 on C4 equatorial  0.00
2          C1-C2-O3-C4 167°; C2-O3-C4-C5 -177°; O3 on C4 axial       0.55
3          C1-C2-O3-C4 172°; C2-O3-C4-C5 -171°; O3 on C4 axial       0.61
4          C1-C2-O3-C4 83°; C2-O3-C4-C5 -153°; O3 on C4 equatorial   0.93
5          C1-C2-O3-C4 85°; C2-O3-C4-C5 -157°; O3 on C4 axial        2.05

FC(F)(F)[C@H]1CC[C@H](CCl)CC1:

conformer  shape                                                                           energy above the lowest (kcal/mol)
1          F1-C2-C5-C6 -62°; C7-C8-C9-Cl10 173°; C2 on C5 equatorial; C9 on C8 equatorial  0.00
2          F1-C2-C5-C6 178°; C7-C8-C9-Cl10 -63°; C2 on C5 equatorial; C9 on C8 equatorial  0.12
3          F1-C2-C5-C6 63°; C7-C8-C9-Cl10 67°                                              5.73
4          F1-C2-C5-C6 53°; C7-C8-C9-Cl10 -67°                                             5.80
5          F1-C2-C5-C6 176°; C7-C8-C9-Cl10 -66°; C2 on C5 axial; C9 on C8 axial            6.11